Conformers (computed, isolated molecules, atoms numbered as in the SMILES, hydrogens last, ±0.4 kJ/mol):

CC(C)(C)[C@@]12CSC[C@@H]1N[C@@H](NN)[C@H]2O

conformer: shape, ΔE (kJ/mol)
1: C1-C2-C5-C6 -40°; N10-C11-N12-N13 -159°; C11-N12-N13-H33 34°; C11-C14-O15-H36 0°, 0.00
2: C1-C2-C5-C6 78°; N10-C11-N12-N13 -61°; C11-N12-N13-H33 -82°; C11-C14-O15-H36 -54°, 4.88
3: C1-C2-C5-C6 79°; N10-C11-N12-N13 -159°; C11-N12-N13-H33 -82°; C11-C14-O15-H36 2°, 11.27
4: C1-C2-C5-C6 78°; N10-C11-N12-N13 52°; C11-N12-N13-H33 -62°; C11-C14-O15-H36 25°, 11.58

CC(C)(C)[C@@]12CSC[C@@H]1N[C@H](NN)[C@@H]2O

1: C1-C2-C5-C6 -66°; N10-C11-N12-N13 64°; C11-N12-N13-H33 -81°; C11-C14-O15-H36 10°, 0.00
2: C1-C2-C5-C6 -66°; N10-C11-N12-N13 77°; C11-N12-N13-H33 -150°; C11-C14-O15-H36 -41°, 7.33
3: C1-C2-C5-C6 -168°; N10-C11-N12-N13 61°; C11-N12-N13-H33 -27°; C11-C14-O15-H36 54°, 9.25
4: C1-C2-C5-C6 -169°; N10-C11-N12-N13 -59°; C11-N12-N13-H33 85°; C11-C14-O15-H36 -30°, 10.92
5: C1-C2-C5-C6 56°; N10-C11-N12-N13 -166°; C11-N12-N13-H33 -173°; C11-C14-O15-H36 68°, 15.50